Bond strengths, computed (gas phase, 298.15 K, ±2 kJ/mol):

**C#Cc1cccc(CCC=C)c1**

bond: radicals formed, bond dissociation enthalpy (kJ/mol)
- C-C: [C]#C + C=CCCc1c[c]ccc1, 584
- C-C: C#Cc1c[c]ccc1 + [CH2]CC=C, 432
- C-C: C#Cc1cccc([CH2])c1 + [CH2]C=C, 264
- C-C: C#Cc1cccc(C[CH2])c1 + [CH]=C, 422
- C-H: [C]#Cc1cccc(CCC=C)c1 + [H], 546
- C-H: C#Cc1[c]ccc(CCC=C)c1 + [H], 478
- C-H: C#Cc1c[c]cc(CCC=C)c1 + [H], 472
- C-H: C#Cc1cc[c]c(CCC=C)c1 + [H], 472
- C-H: C#Cc1cccc([CH]CC=C)c1 + [H], 369
- C-H: C#Cc1cccc(C[CH]C=C)c1 + [H], 359
- C-H: C#Cc1cccc(CC[C]=C)c1 + [H], 450
- C-H: [CH]=CCCc1cccc(C#C)c1 + [H], 464
- C-H: C#Cc1[c]c(CCC=C)ccc1 + [H], 476

**CN(C)c1ccc(Cl)s1**

- C-N: [CH3] + C[N]c1ccc(Cl)s1, 253
- C-N: C[N]C + Clc1cc[c]s1, 412
- C-Cl: CN(C)c1cc[c]s1 + [Cl], 409
- C-H: [CH2]N(C)c1ccc(Cl)s1 + [H], 379
- C-H: CN(C)c1[c]cc(Cl)s1 + [H], 484
- C-H: CN(C)c1c[c]c(Cl)s1 + [H], 487

**O=[N+]([O-])C1CCCC(S)C1**

- C-S: O=[N+]([O-])C1C[CH]CCC1 + [SH], 310
- C-H: O=[N+]([O-])[C]1CCCC(S)C1 + [H], 396
- C-H: O=[N+]([O-])C1[CH]CCC(S)C1 + [H], 422
- C-H: O=[N+]([O-])C1C[CH]CC(S)C1 + [H], 417
- C-H: O=[N+]([O-])C1CC[CH]C(S)C1 + [H], 414
- C-H: O=[N+]([O-])C1CCC[C](S)C1 + [H], 390
- S-H: O=[N+]([O-])C1CCCC([S])C1 + [H], 368
- C-H: O=[N+]([O-])C1[CH]C(S)CCC1 + [H], 418
- C-N: O=[N+][O-] + SC1C[CH]CCC1, 260

**CSc1cc(CO)n[nH]1**

- C-S: [CH3] + OCc1cc([S])[nH]n1, 266
- C-S: C[S] + OCc1c[c][nH]n1, 388
- C-C: CSc1c[c]n[nH]1 + [CH2]O, 439
- C-O: [CH2]c1cc(SC)[nH]n1 + [OH], 350
- C-H: [CH2]Sc1cc(CO)n[nH]1 + [H], 398
- C-H: CSc1[c]c(CO)n[nH]1 + [H], 507
- C-H: CSc1cc([CH]O)n[nH]1 + [H], 348
- O-H: CSc1cc(C[O])n[nH]1 + [H], 446
- N-H: CSC1=CC(CO)=N[N]1 + [H], 406

**CN(C)c1cncc(C(=O)O)c1**

- C-N: [CH3] + C[N]c1cncc(C(=O)O)c1, 298
- C-N: C[N]C + O=C(O)c1c[c]cnc1, 401
- C-C: CN(C)c1c[c]cnc1 + O=[C]O, 446
- C-O: CN(C)c1cncc([C]=O)c1 + [OH], 459
- C-H: [CH2]N(C)c1cncc(C(=O)O)c1 + [H], 379
- C-H: CN(C)c1[c]ncc(C(=O)O)c1 + [H], 437
- C-H: CN(C)c1cn[c]c(C(=O)O)c1 + [H], 457
- O-H: CN(C)c1cncc(C([O])=O)c1 + [H], 460
- C-H: CN(C)c1[c]c(C(=O)O)cnc1 + [H], 471

**CS(=O)(=O)C=COCCC#N**

- C-S: [CH3] + N#CCCOC=C[S](=O)=O, 304
- C-S: C[S](=O)=O + [CH]=COCCC#N, 348
- C-O: [CH]=CS(C)(=O)=O + N#CCC[O], 429
- C-O: CS(=O)(=O)C=C[O] + [CH2]CC#N, 298
- C-C: [CH2]OC=CS(C)(=O)=O + [CH2]C#N, 341
- C-C: [CH2]COC=CS(C)(=O)=O + [C]#N, 500
- C-H: [CH2]S(=O)(=O)C=COCCC#N + [H], 435
- C-H: CS(=O)(=O)[C]=COCCC#N + [H], 474
- C-H: CS(=O)(=O)C=[C]OCCC#N + [H], 458
- C-H: CS(=O)(=O)C=CO[CH]CC#N + [H], 414
- C-H: CS(=O)(=O)C=COC[CH]C#N + [H], 396